# Isomers (calculated, gas phase, 298.15 K)

## C8H12N2O2S (±0.6 kcal/mol)

isomer	enthalpy above the lowest of these (kcal/mol)
CC(C)c1ccc(S(C)(=O)=O)nn1	27.3
NCc1cccc(S[C@H](O)NO)c1	37.5
CC(C)c1cnccc1S(N)(=O)=O	1.8
CC(C)c1ccnc(S(C)(=O)=O)n1	6.7
CCc1nc(C)cc(S(C)(=O)=O)n1	0.0

## C14H16 (±0.2 kcal/mol)

isomer	enthalpy above the lowest of these (kcal/mol)
Cc1ccc([C@@H]2C=C[C@@H](C)C=C2)cc1	0.0
Cc1ccc([C@@H]2C=C[C@H](C)C=C2)cc1	0.0

## C14H14O2S (±0.7 kcal/mol)

isomer	enthalpy above the lowest of these (kcal/mol)
O=C(CCc1ccccc1)[C@H](O)c1cccs1	17.5
O=C(O)[C@H](Cc1ccccc1)Cc1cccs1	0.0
CS(=O)(=O)c1cccc(Cc2ccccc2)c1	17.2
CS(=O)(=O)c1ccccc1Cc1ccccc1	17.1

## C13H16O2S (±0.3 kcal/mol)

isomer	enthalpy above the lowest of these (kcal/mol)
C=C[C@H](O/C=C/[S@](C)=O)c1ccc(C)cc1	0.0
C=C[C@H](O/C=C\[S@@](C)=O)c1ccc(C)cc1	2.3
C=C[C@H](O/C=C\[S@](C)=O)c1ccc(C)cc1	2.7
C=C[C@H](O/C=C/[S@@](C)=O)c1ccc(C)cc1	0.0

## C12H23NS (±0.2 kcal/mol)

isomer	enthalpy above the lowest of these (kcal/mol)
CS[C@H]1CC[C@@H]2NCCCC[C@H]2[C@@H]1C	0.0
CS[C@H]1CC[C@H]2NCCCC[C@H]2[C@@H]1C	0.4
CS[C@H]1CC[C@H]2NCCCC[C@@H]2[C@@H]1C	0.4
CS[C@H]1CC[C@H]2NCCCC[C@H]2[C@H]1C	1.1

## C9H16 (±0.4 kcal/mol)

isomer	enthalpy above the lowest of these (kcal/mol)
C=CC(C)(C)CC1CC1	0.0
C=CCC(C)(C)C1CC1	0.4
C=C[C@H](C)CCC1CC1	1.7
C#CCC[C@H](C)C(C)C	5.7

## C16H21NO3 (±0.3 kcal/mol)

isomer	enthalpy above the lowest of these (kcal/mol)
O=C(O[C@H]1CCCC[C@H]1CO)[C@@H]1Cc2cccnc2C1	0.3
O=C(O[C@H]1CCCC[C@@H]1CO)[C@@H]1Cc2cccnc2C1	0.0
O=C(O[C@H]1CCCC[C@@H]1CO)[C@H]1Cc2cccnc2C1	0.3
O=C(O[C@H]1CCCC[C@H]1CO)[C@H]1Cc2cccnc2C1	2.1

## C12H11NS (±0.2 kcal/mol)

isomer	enthalpy above the lowest of these (kcal/mol)
C=C(/C=C\SC)c1ccc(C#N)cc1	1.0
C=C(/C=C/SC)c1ccc(C#N)cc1	0.0